Interaction energies, computed (isolated molecules, molecules kept rigid in the shapes that they have in contact, zero with the same shapes far apart, ±0.004 eV)

C[P@@H]CF and O=c1cc[nH]c(=O)[nH]1, F···H:

distance (Å),interaction energy (eV)
1.47,-0.123
1.67,-0.336
1.87,-0.381
2.07,-0.359
2.27,-0.313
2.57,-0.241
2.87,-0.182
3.37,-0.114
3.87,-0.074
4.87,-0.035
5.87,-0.019
7.87,-0.007

O=CC(=O)[SiH3] and S, Si···S:

distance (Å),interaction energy (eV)
3.34,-0.085
3.54,-0.124
3.74,-0.133
3.94,-0.127
4.14,-0.114
4.44,-0.090
4.74,-0.069
5.24,-0.043
5.74,-0.026
6.74,-0.011
7.74,-0.005
9.74,-0.001

F and Clc1ccccc1, H···Cl:

distance (Å),interaction energy (eV)
1.87,-0.046
2.07,-0.159
2.27,-0.184
2.47,-0.171
2.67,-0.146
2.97,-0.107
3.27,-0.076
3.77,-0.042
4.27,-0.024
5.27,-0.009
6.27,-0.004
8.27,-0.002

C[C@@H](N)C(F)F and FC(F)F, N···C:

distance (Å),interaction energy (eV)
3.00,-0.141
3.20,-0.225
3.40,-0.245
3.60,-0.234
3.80,-0.211
4.10,-0.171
4.40,-0.136
4.90,-0.092
5.40,-0.063
6.40,-0.033
7.40,-0.019
9.40,-0.009

COC/C=C/P and FC(F)F, O···C:

distance (Å),interaction energy (eV)
2.64,-0.080
2.84,-0.186
3.04,-0.210
3.24,-0.197
3.44,-0.172
3.74,-0.133
4.04,-0.099
4.54,-0.061
5.04,-0.039
6.04,-0.018
7.04,-0.010
9.04,-0.004

c1cc[nH+]cc1 and C#N, H···N:

distance (Å),interaction energy (eV)
1.43,-0.428
1.63,-0.699
1.83,-0.758
2.03,-0.725
2.23,-0.658
2.53,-0.551
2.83,-0.458
3.33,-0.346
3.83,-0.272
4.83,-0.185
5.83,-0.135
7.83,-0.083